## Reaction enthalpies from bond strengths (computed, isolated molecules, 298.15 K, bond dissociation enthalpies in kcal/mol, ±0.5 kcal/mol)

C=CC(=O)CC(F)(F)F + CCl → CCC(F)(F)F + C=CC(=O)Cl
Broken: C-C in C=CC(=O)CC(F)(F)F 82.6, C-Cl in CCl 83.6
Formed: C-C in CCC(F)(F)F 93.9, C-Cl in C=CC(=O)Cl 83.6
ΔH = 166.2 - 177.5 = -11.3 kcal/mol

CC(=O)OC=COCS + [H][H] → C=COC(C)=O + OCS
Broken: C-O in CC(=O)OC=COCS 98.3, H-H in [H][H] 104.1
Formed: C-H in C=COC(C)=O 114.1, O-H in OCS 105.6
ΔH = 202.4 - 219.7 = -17.3 kcal/mol

NCC(O)C(O)CCF + ClCl → FCCl + NCC(O)C(O)CCl
Broken: C-C in NCC(O)C(O)CCF 92.5, Cl-Cl in ClCl 57.8
Formed: C-Cl in FCCl 84.9, C-Cl in NCC(O)C(O)CCl 85.9
ΔH = 150.3 - 170.8 = -20.5 kcal/mol